## Conformers (calculated, gas phase, atoms numbered as in the SMILES, hydrogens last, ±0.004 eV)

### C=CC[C@@H]1C[C@@H]1N

| conformer | shape | relative energy (eV) |
| --- | --- | --- |
| 1 | C1-C2-C3-C4 -4°; C2-C3-C4-C5 153°; C5-C6-N7-H17 -152° | 0.000 |
| 2 | C1-C2-C3-C4 -119°; C2-C3-C4-C5 154°; C5-C6-N7-H17 -153° | 0.016 |
| 3 | C1-C2-C3-C4 117°; C2-C3-C4-C5 155°; C5-C6-N7-H17 -162° | 0.022 |
| 4 | C1-C2-C3-C4 -121°; C2-C3-C4-C5 -81°; C5-C6-N7-H17 81° | 0.028 |
| 5 | C1-C2-C3-C4 3°; C2-C3-C4-C5 -82°; C5-C6-N7-H17 -159° | 0.034 |

### C=CCCO[P@@](C)(=O)OC

| conformer | shape | relative energy (eV) |
| --- | --- | --- |
| 1 | C1-C2-C3-C4 126°; C2-C3-C4-O5 -59°; C3-C4-O5-P6 -87°; C4-O5-P6-C7 -99°; O5-P6-O9-C10 -74° | 0.000 |
| 2 | C1-C2-C3-C4 -130°; C2-C3-C4-O5 58°; C3-C4-O5-P6 81°; C4-O5-P6-C7 -113°; O5-P6-O9-C10 -74° | 0.011 |
| 3 | C1-C2-C3-C4 121°; C2-C3-C4-O5 59°; C3-C4-O5-P6 79°; C4-O5-P6-C7 -111°; O5-P6-O9-C10 -74° | 0.020 |
| 4 | C1-C2-C3-C4 113°; C2-C3-C4-O5 175°; C3-C4-O5-P6 91°; C4-O5-P6-C7 -173°; O5-P6-O9-C10 -157° | 0.030 |
| 5 | C1-C2-C3-C4 118°; C2-C3-C4-O5 62°; C3-C4-O5-P6 -169°; C4-O5-P6-C7 -101°; O5-P6-O9-C10 -76° | 0.032 |